**Calculated effects of one substituent (gas phase, 298.15 K, ±0.6 kcal/mol)**

Bond dissociation enthalpy:

| substituent | molecule | product | bond dissociation enthalpy (kcal/mol) |
| --- | --- | --- | --- |
| fluoro | FCOc1cccc(Br)c1 | [O]CF + Brc1c[c]ccc1 | 98.2 |
| chloro | ClCOc1cccc(Br)c1 | [O]CCl + Brc1c[c]ccc1 | 99.7 |
| nitro | O=[N+]([O-])COc1cccc(Br)c1 | [O]C[N+](=O)[O-] + Brc1c[c]ccc1 | 100.6 |
| carbamoyl | NC(=O)COc1cccc(Br)c1 | NC(=O)C[O] + Brc1c[c]ccc1 | 100.7 |
| trifluoromethyl | FC(F)(F)COc1cccc(Br)c1 | [O]CC(F)(F)F + Brc1c[c]ccc1 | 101.4 |
| amino | NCOc1cccc(Br)c1 | NC[O] + Brc1c[c]ccc1 | 101.5 |
| dimethylamino | CN(C)COc1cccc(Br)c1 | CN(C)C[O] + Brc1c[c]ccc1 | 101.7 |
| phenyl | Brc1cccc(OCc2ccccc2)c1 | Brc1c[c]ccc1 + [O]Cc1ccccc1 | 102.2 |
| acetamido | CC(=O)NCOc1cccc(Br)c1 | CC(=O)NC[O] + Brc1c[c]ccc1 | 102.2 |
| hydroxymethyl | OCCOc1cccc(Br)c1 | [O]CCO + Brc1c[c]ccc1 | 102.2 |
| aminomethyl | NCCOc1cccc(Br)c1 | NCC[O] + Brc1c[c]ccc1 | 102.3 |
| benzyl | Brc1cccc(OCCc2ccccc2)c1 | Brc1c[c]ccc1 + [O]CCc1ccccc1 | 102.4 |

| substituent | molecule | product | bond dissociation enthalpy (kcal/mol) |
| --- | --- | --- | --- |
| 4-aminophenyl | COc1ccc(C=C=Cc2ccc(N)cc2)cc1 | COc1ccc(C=C=[C]c2ccc(N)cc2)cc1 + [H] | 80.0 |
| 4-pyridyl | COc1ccc(C=C=Cc2ccncc2)cc1 | COc1ccc(C=C=[C]c2ccncc2)cc1 + [H] | 81.3 |
| isopropenyl | C=C(C)C=C=Cc1ccc(OC)cc1 | C=C(C)[C]=C=Cc1ccc(OC)cc1 + [H] | 81.7 |
| isopropyl | COc1ccc(C=C=CC(C)C)cc1 | COc1ccc(C=C=[C]C(C)C)cc1 + [H] | 82.1 |
| H | C=C=Cc1ccc(OC)cc1 | [CH]=C=Cc1ccc(OC)cc1 + [H] | 83.6 |
| bromo | COc1ccc(C=C=CBr)cc1 | COc1ccc(C=C=[C]Br)cc1 + [H] | 88.8 |
| phenoxy | COc1ccc(C=C=COc2ccccc2)cc1 | COc1ccc(C=C=[C]Oc2ccccc2)cc1 + [H] | 89.2 |

Deprotonation enthalpy:

| substituent | molecule | product | deprotonation enthalpy (kcal/mol) |
| --- | --- | --- | --- |
| methylsulfonyl | CS(=O)(=O)c1c[nH]c(F)n1 | CS(=O)(=O)c1c[n-]c(F)n1 | 320.8 |
| trifluoromethyl | Fc1nc(C(F)(F)F)c[nH]1 | Fc1nc(C(F)(F)F)c[n-]1 | 325.9 |
| bromo | Fc1nc(Br)c[nH]1 | Fc1nc(Br)c[n-]1 | 329.7 |
| chloro | Fc1nc(Cl)c[nH]1 | Fc1nc(Cl)c[n-]1 | 330.8 |
| ethynyl | C#Cc1c[nH]c(F)n1 | C#Cc1c[n-]c(F)n1 | 331.1 |
| phenyl | Fc1nc(-c2ccccc2)c[nH]1 | Fc1nc(-c2ccccc2)c[n-]1 | 332.8 |
| aminomethyl | NCc1c[nH]c(F)n1 | NCc1c[n-]c(F)n1 | 337.2 |
| hydroxy | Oc1c[nH]c(F)n1 | Oc1c[n-]c(F)n1 | 339.1 |
| methoxy | COc1c[nH]c(F)n1 | COc1c[n-]c(F)n1 | 339.6 |
| H | Fc1ncc[nH]1 | Fc1ncc[n-]1 | 340.2 |
| dimethylamino | CN(C)c1c[nH]c(F)n1 | CN(C)c1c[n-]c(F)n1 | 340.9 |
| amino | Nc1c[nH]c(F)n1 | Nc1c[n-]c(F)n1 | 341.3 |